**Geometry (computed, gas phase, Å, at the energy minimum)**

21
C8H10O3
O -1.830 0.318 -0.883
H -1.874 -2.921 -0.579
C 1.426 1.242 0.211
C -0.931 1.379 -1.255
H 2.146 -1.633 2.040
C -2.244 -1.928 -0.348
H -2.326 -1.814 0.733
H 1.946 2.020 0.775
O 0.208 0.004 1.859
H -0.842 1.430 -2.334
O -0.125 -1.127 -1.151
C 2.282 -0.967 1.194
C -0.866 2.550 -0.363
H 2.076 0.917 -0.601
C -1.274 -0.902 -0.847
H 2.218 -1.533 0.264
H 3.265 -0.497 1.232
C 1.198 0.070 1.169
H -1.378 3.422 -0.004
H -3.227 -1.769 -0.781
C 0.153 1.740 -0.333
SMILES: CC(=O)CC1=C[C@@H]1OC(C)=O

16
C6H4BrN3O2
C -0.536 0.427 2.149
C 1.460 0.487 -1.921
N 0.071 -0.695 2.076
Br -2.609 -0.950 -0.543
C -0.915 -0.373 -1.137
H 0.655 -2.102 3.128
O -1.294 2.246 0.878
C -0.739 1.171 0.891
H 1.125 -0.845 -3.585
H -0.905 0.849 3.077
H 2.429 0.834 -2.249
O 0.189 -1.283 3.317
N -0.461 -0.875 -2.265
C 0.740 -0.440 -2.660
N 0.991 0.990 -0.776
C -0.201 0.560 -0.380
SMILES: O=C(/C=N/O)c1nccnc1Br

16
C6H4BrN3O2
C 0.273 -1.337 2.033
O -1.458 -2.211 0.721
H -0.562 3.032 0.058
H -0.151 -1.696 2.961
Br -0.363 -2.050 -2.326
C -0.543 2.052 -0.396
C -0.625 -1.342 0.836
C -0.507 1.894 -1.773
N 1.517 -1.052 2.070
N -0.465 0.687 -2.343
H 2.934 -0.499 1.012
H -0.503 2.747 -2.437
C -0.530 -0.205 -0.137
C -0.481 -0.350 -1.529
N -0.544 1.000 0.424
O 2.008 -0.668 0.826
SMILES: O=C(/C=N\O)c1nccnc1Br